# Conformers, computed (isolated molecules, atoms numbered as in the SMILES, hydrogens last, machine-learned potential, ±0.1 kcal/mol)

## C1C[C@@H]2C[C@@H]3CCN[C@H]3C[C@H]2CN1

conformer: shape | relative energy (kcal/mol)
1: C4 on C3 equatorial; C10 on C11 equatorial; C2 on C3 equatorial; C6 on C5 equatorial; N8 on C9 equatorial; C12 on C11 equatorial | 0.00
2: differs in other angles | 5.96
3: differs in other angles | 6.02

## C=CC[C@@H](NCO)C(=O)O

1: C1-C2-C3-C4 120°; C2-C3-C4-N5 63°; C3-C4-N5-C6 -165°; C4-N5-C6-O7 75°; N5-C6-O7-H20 51° | 0.00
2: C1-C2-C3-C4 112°; C2-C3-C4-N5 169°; C3-C4-N5-C6 62°; C4-N5-C6-O7 77°; N5-C6-O7-H20 -71°; hydrogen bond O7-H···O9 1.98 Å | 0.37
3: C1-C2-C3-C4 112°; C2-C3-C4-N5 -63°; C3-C4-N5-C6 -175°; C4-N5-C6-O7 165°; N5-C6-O7-H20 -47° | 0.60
4: C1-C2-C3-C4 120°; C2-C3-C4-N5 65°; C3-C4-N5-C6 -163°; C4-N5-C6-O7 -53°; N5-C6-O7-H20 -64° | 0.65
5: C1-C2-C3-C4 10°; C2-C3-C4-N5 68°; C3-C4-N5-C6 -152°; C4-N5-C6-O7 -178°; N5-C6-O7-H20 61°; hydrogen bond O10-H···N5 1.92 Å | 1.52